Electron affinities of radicals (computed, isolated molecules, 298.15 K, machine-learned potential, ±0.02 eV)

| radical | anion | electron affinity (eV) |
| --- | --- | --- |
| C=CO[CH]S(C)(=O)=O | C=CO[CH-]S(C)(=O)=O | 2.119 |
| C=COC[S] | C=COC[S-] | 2.423 |
| [CH2]S(=O)(=O)COC=C | C=COCS([CH2-])(=O)=O | 2.521 |